**Reaction energies, computed (isolated molecules, 298.15 K, machine-learned potential, ±3 kJ/mol)**

| reaction | type | ΔH (kJ/mol) | Gibbs energy of reaction (kJ/mol) |
| --- | --- | --- | --- |
| COC(=O)CC=NCNC(C)=O + water, O -> acetic acid, CC(=O)O + COC(=O)CC=NCN | hydrolysis of the C(=O)-N bond | 19 | 12 |
| COC(=O)CC=NCNC(C)=O + chlorine, ClCl -> COC(=O)C(Cl)C=NCNC(C)=O + hydrogen chloride, Cl | chlorination of a saturated carbon | -99 | -96 |
| COC(=O)CC=NCNC(C)=O + hydrogen, [H][H] -> COC(=O)CCNCNC(C)=O | hydrogenation of the C=N bond | -97 | -58 |
| COC(=O)CC=NCNC(C)=O + methane, C -> CCC=NCNC(C)=O + methyl formate, COC=O | exchange of groups with methane | 34 | 25 |
| COC(=O)CC=NCO + chlorine, ClCl -> COC(=O)CC=NC(O)Cl + hydrogen chloride, Cl | chlorination of a saturated carbon | -138 | -134 |
| COC(=O)CC=NCO + water, O -> methanol, CO + O=C(O)CC=NCO | hydrolysis of the C(=O)-O bond | 18 | 15 |
| COC(=O)CC=NCO + chlorine, ClCl -> COC(=O)C(Cl)C=NCO + hydrogen chloride, Cl | chlorination of a saturated carbon | -101 | -99 |
| COC(=O)CC=NCO + methane, C -> CCC=NCO + methyl formate, COC=O | exchange of groups with methane | 35 | 26 |